# Bond dissociation enthalpy by substituent, calculated (gas phase, 298.15 K, from a machine-learned potential, ±0.03 eV)

substituent	molecule	product	bond dissociation enthalpy (eV)
vinyl	C=CCNC(=O)CS(C)(=O)=O	C=C[CH]NC(=O)CS(C)(=O)=O + [H]	3.467
phenyl	CS(=O)(=O)CC(=O)NCc1ccccc1	CS(=O)(=O)CC(=O)N[CH]c1ccccc1 + [H]	3.621
formyl	CS(=O)(=O)CC(=O)NCC=O	CS(=O)(=O)CC(=O)N[CH]C=O + [H]	3.627
acetyl	CC(=O)CNC(=O)CS(C)(=O)=O	CC(=O)[CH]NC(=O)CS(C)(=O)=O + [H]	3.697
carbamoyl	CS(=O)(=O)CC(=O)NCC(N)=O	CS(=O)(=O)CC(=O)N[CH]C(N)=O + [H]	3.817
methoxycarbonyl	COC(=O)CNC(=O)CS(C)(=O)=O	COC(=O)[CH]NC(=O)CS(C)(=O)=O + [H]	3.822
acetamido	CC(=O)NCNC(=O)CS(C)(=O)=O	CC(=O)N[CH]NC(=O)CS(C)(=O)=O + [H]	3.909
mercapto	CS(=O)(=O)CC(=O)NCS	CS(=O)(=O)CC(=O)N[CH]S + [H]	3.978
methylthio	CSCNC(=O)CS(C)(=O)=O	CS[CH]NC(=O)CS(C)(=O)=O + [H]	4.005
ethyl	CCCNC(=O)CS(C)(=O)=O	CC[CH]NC(=O)CS(C)(=O)=O + [H]	4.052
hydroxy	CS(=O)(=O)CC(=O)NCO	CS(=O)(=O)CC(=O)N[CH]O + [H]	4.113
hydroxymethyl	CS(=O)(=O)CC(=O)NCCO	CS(=O)(=O)CC(=O)N[CH]CO + [H]	4.183